Computed forces (±0.009 eV/Å), one bond to hydrogen stretched or pressed. Atoms in the order of the SMILES, hydrogens last

molecule                                  bond     relaxed length (Å)  length (Å)  force on H, away from its neighbour (eV/Å)  energy above the relaxed shape (eV)
O=[N+]([O-])O[C@@H]1C[C@H](Cc2ccccc2)CO1  C14–H27  1.082               1.300       -4.159                                      0.550